**Electron affinities of radicals, calculated (isolated molecules, 298.15 K, ±0.5 kcal/mol)**

{"radical": "C=CC([O])OCC=CN(C)C", "anion": "C=CC([O-])OCC=CN(C)C", "electron_affinity_kcal_per_mol": 56.8}
{"radical": "C=CC([O])OCC=COC(F)(F)F", "anion": "C=CC([O-])OCC=COC(F)(F)F", "electron_affinity_kcal_per_mol": 66.5}
{"radical": "C=CC([O])OCC=CC=O", "anion": "C=CC([O-])OCC=CC=O", "electron_affinity_kcal_per_mol": 69.2}